Enthalpies of isomers, calculated (gas phase, 298.15 K)

C7H11NO4 (±0.2 kcal/mol)

{"isomer": "O=C(O)O/N=C/[C@H]1CCCOC1", "relative_enthalpy_kcal_per_mol": 1.9}
{"isomer": "O=C(O)O/N=C\\[C@H]1CCCOC1", "relative_enthalpy_kcal_per_mol": 0.0}

C7H16BClO2 (±0.5 kcal/mol)

{"isomer": "CC(C)(C)[C@H](Cl)CCB(O)O", "relative_enthalpy_kcal_per_mol": 0.0}
{"isomer": "CC(C)(C)CC[C@H](Cl)B(O)O", "relative_enthalpy_kcal_per_mol": 0.0}

C12H16S (±0.6 kcal/mol)

{"isomer": "C#CC/C=C\\S[C@H](C=C)C1CCC1", "relative_enthalpy_kcal_per_mol": 96.4}
{"isomer": "C=C[C@H](C#CC)S/C=C\\C1CCC1", "relative_enthalpy_kcal_per_mol": 94.4}
{"isomer": "C=C[C@H](S/C=C\\C#CC)C1CCC1", "relative_enthalpy_kcal_per_mol": 88.7}
{"isomer": "C=C[C@H](C)C[C@@H](C=C)c1cccs1", "relative_enthalpy_kcal_per_mol": 39.2}
{"isomer": "CC(C)CC(=S)Cc1ccccc1", "relative_enthalpy_kcal_per_mol": 15.3}
{"isomer": "CC(C)C(=S)CCc1ccccc1", "relative_enthalpy_kcal_per_mol": 15.1}
{"isomer": "Cc1ccc(CC(=S)C(C)C)cc1", "relative_enthalpy_kcal_per_mol": 13.7}
{"isomer": "CC(C)(C)CC(=S)c1ccccc1", "relative_enthalpy_kcal_per_mol": 13.6}
{"isomer": "CS[C@H]1CCC[C@@H]1c1ccccc1", "relative_enthalpy_kcal_per_mol": 8.2}
{"isomer": "S[C@H]1CCC[C@@H]1Cc1ccccc1", "relative_enthalpy_kcal_per_mol": 5.7}
{"isomer": "S[C@H]1CCC[C@@H](c2ccccc2)C1", "relative_enthalpy_kcal_per_mol": 0.5}
{"isomer": "S[C@H]1CCCC[C@@H]1c1ccccc1", "relative_enthalpy_kcal_per_mol": 0.0}

C9H10FNO (±0.2 kcal/mol)

{"isomer": "FC/C=C\\OCc1ccncc1", "relative_enthalpy_kcal_per_mol": 1.4}
{"isomer": "FC/C=C/OCc1ccncc1", "relative_enthalpy_kcal_per_mol": 0.0}

C5H6O4S (±0.5 kcal/mol)

{"isomer": "C[S@](=O)C(=O)C(=O)[C@@H]1CO1", "relative_enthalpy_kcal_per_mol": 57.2}
{"isomer": "CC(=O)C(=O)C(=O)[S@](C)=O", "relative_enthalpy_kcal_per_mol": 30.9}
{"isomer": "CS(=O)(=O)c1cocc1O", "relative_enthalpy_kcal_per_mol": 20.2}
{"isomer": "CS(=O)(=O)c1coc(O)c1", "relative_enthalpy_kcal_per_mol": 19.0}
{"isomer": "O=C(O)C(=O)/C=C/[C@H](O)S", "relative_enthalpy_kcal_per_mol": 1.0}
{"isomer": "O=CCC(=S)OCC(=O)O", "relative_enthalpy_kcal_per_mol": 0.0}

C9H10O3S (±0.6 kcal/mol)

{"isomer": "C=C/C=C(\\C(=O)C#CC)S(C)(=O)=O", "relative_enthalpy_kcal_per_mol": 82.8}
{"isomer": "S=C(C[C@H]1CO1)OCc1ccco1", "relative_enthalpy_kcal_per_mol": 64.2}
{"isomer": "C[S@](=O)/C=C/C(=O)Cc1ccco1", "relative_enthalpy_kcal_per_mol": 56.7}
{"isomer": "CS(=O)(=O)c1ccc([C@H]2CO2)cc1", "relative_enthalpy_kcal_per_mol": 42.8}
{"isomer": "CS/C=C/C(=O)OCc1ccco1", "relative_enthalpy_kcal_per_mol": 32.4}
{"isomer": "CC(=O)Oc1ccc([S@](C)=O)cc1", "relative_enthalpy_kcal_per_mol": 20.1}
{"isomer": "CC(=O)c1ccccc1S(C)(=O)=O", "relative_enthalpy_kcal_per_mol": 15.9}
{"isomer": "CC(=O)[C@H](O)C(=O)Cc1cccs1", "relative_enthalpy_kcal_per_mol": 14.6}
{"isomer": "CC(=O)CC(=O)OCc1cccs1", "relative_enthalpy_kcal_per_mol": 9.0}
{"isomer": "O=C(OCS)c1cccc(CO)c1", "relative_enthalpy_kcal_per_mol": 6.0}
{"isomer": "O=C(OCCO)c1cccc(S)c1", "relative_enthalpy_kcal_per_mol": 5.0}
{"isomer": "CSc1cccc(C(=O)OCO)c1", "relative_enthalpy_kcal_per_mol": 0.0}